Computed enthalpies of isomers (gas phase, 298.15 K)

C9H18OS (±0.2 kcal/mol)

isomer	relative enthalpy (kcal/mol)
CS[C@H]1CO[C@@H](C(C)(C)C)C1	0.1
CS[C@H]1CO[C@H](C(C)(C)C)C1	0.0

C3H10BNO2 (±0.3 kcal/mol)

isomer	relative enthalpy (kcal/mol)
C[C@H](CN)B(O)O	3.9
C[C@H](N)CB(O)O	0.0

C14H21N5O2 (±0.3 kcal/mol)

isomer	relative enthalpy (kcal/mol)
CCO/C(=N\c1c[nH]c(CCO)c1)c1cnnn1C(C)C	3.9
CCO/C(=N/c1c[nH]c(CCO)c1)c1cnnn1C(C)C	0.0

C10H11ClFNO4 (±0.3 kcal/mol)

isomer	relative enthalpy (kcal/mol)
O=C(O[C@]1(F)C[C@@H](Cl)N[C@@H]1CO)c1ccoc1	1.2
O=C(O[C@]1(F)C[C@@H](Cl)N[C@H]1CO)c1ccoc1	1.0
O=C(O[C@]1(F)C[C@H](Cl)N[C@@H]1CO)c1ccoc1	1.0
O=C(O[C@]1(F)C[C@H](Cl)N[C@H]1CO)c1ccoc1	0.0

C19H17NO2 (±0.9 kcal/mol)

isomer	relative enthalpy (kcal/mol)
CCc1ccc(C(=O)Cc2cccc(C#C/C=N\O)c2)cc1	87.9
CC(=O)c1ccccc1C[C@H](O)c1ccc2ccccc2n1	7.9
O=C(Nc1ccccc1)[C@H](CO)c1ccc2ccccc2c1	0.0

C11H13ClN4 (±0.3 kcal/mol)

isomer	relative enthalpy (kcal/mol)
C[C@H](c1ccccc1)[C@H](Cl)Cn1ncnn1	0.3
C[C@H](c1ccccc1)[C@@H](Cl)Cn1ncnn1	0.0